# Calculated geometry (isolated molecules, Å, at the energy minimum)

24
C13H10O
C 0.407 2.332 -1.217
H 2.290 -2.117 -1.308
C -1.697 -3.582 2.454
C 1.114 -0.353 -0.912
C 1.453 -1.719 -0.749
C -0.331 1.554 -0.360
H 1.002 -3.566 0.218
H -0.458 2.577 1.971
C -1.087 -2.851 1.711
H 0.138 3.373 -1.349
C -0.354 -1.999 0.827
H -2.236 -4.217 3.111
C 0.741 -2.525 0.094
H -2.398 1.570 0.217
H 2.681 0.069 -2.334
C 0.018 0.180 -0.184
C -0.701 -0.671 0.689
C -1.493 2.153 0.382
H -1.517 -0.275 1.274
C 1.846 0.487 -1.787
C 1.502 1.803 -1.937
H -1.674 3.162 0.003
O -1.308 2.170 1.792
H 2.062 2.442 -2.605
SMILES: C#Cc1ccc2cccc(CO)c2c1

14
C4H8O2
H -0.782 -0.127 1.838
C 1.396 -1.169 0.092
C 0.444 0.008 0.001
H 2.299 -0.882 0.626
H -1.899 1.201 -0.164
H -2.395 0.251 -1.579
C -1.543 0.666 -1.049
H 1.659 -1.501 -0.909
H -1.021 1.374 -1.698
O 0.639 1.296 2.028
C 0.063 0.441 1.404
H 0.919 -1.996 0.617
O -0.701 -0.416 -0.704
H 0.922 0.855 -0.503
SMILES: CO[C@H](C)C=O

20
C7H9NO2Si
H -3.376 -1.511 1.839
H 0.772 -1.503 0.601
C -0.807 0.405 1.715
H 1.020 2.615 -2.687
C 1.309 1.943 -1.901
H -2.366 -2.865 0.089
C 0.978 0.196 -0.611
H -1.284 -2.670 2.243
H 3.239 2.518 -1.100
Si -2.119 -1.982 1.242
C 0.164 -0.938 -0.105
C 2.173 0.722 -0.251
C 2.391 1.858 -1.096
O -2.022 0.159 -0.324
H 2.815 0.351 0.528
N -0.546 1.062 2.632
H -1.513 0.786 -0.852
H -0.117 -1.602 -0.924
C -1.138 -0.481 0.585
O 0.427 0.937 -1.624
SMILES: N#C[C@](O)([SiH3])Cc1ccco1

20
C7H9FO3
C 1.882 -1.093 1.946
H -0.357 -1.335 -1.655
C -0.771 1.819 -0.312
H -2.049 -0.475 0.402
H 2.281 -1.362 2.908
C -0.662 0.755 -1.383
C 0.518 -0.794 0.209
H -2.449 0.296 -1.911
H 0.251 0.969 -1.942
F -1.849 1.544 0.539
O -1.736 0.820 -2.292
C 0.541 -1.281 1.473
H -0.961 2.787 -0.768
H 0.126 1.854 0.304
O -1.805 -1.094 -0.295
C 2.563 -0.510 0.933
O 1.745 -0.315 -0.142
C -0.560 -0.669 -0.816
H 3.579 -0.187 0.812
H -0.287 -1.728 1.992
SMILES: O[C@@H](CF)[C@H](O)c1ccco1

34
C8H19N4OPSi
H -0.938 -0.438 1.383
H -0.955 3.979 0.908
C -0.857 2.909 0.727
N 2.689 0.064 -0.781
H 0.179 2.635 0.925
N 1.651 0.494 -1.450
H -0.637 3.120 -1.422
H -1.192 -0.609 -3.205
C 2.065 -2.202 2.512
H 1.558 -2.849 1.796
N 0.888 -0.327 0.458
H -4.256 -0.707 0.343
H -2.285 2.864 -0.907
C -1.260 0.454 -2.973
H -2.030 -1.410 -0.455
Si -1.105 0.762 -1.155
C -1.253 2.560 -0.712
O -1.887 -0.279 1.282
H -0.464 0.969 -3.512
C -2.185 -0.377 -0.114
H 3.558 -2.998 0.166
H -1.480 2.380 1.446
H -3.976 -0.153 -1.313
C 2.210 -0.442 0.387
C -3.658 -0.040 -0.276
H -2.217 0.824 -3.342
H 2.591 -2.813 3.244
C 4.218 -2.301 0.683
H 1.323 -1.606 3.040
N 0.577 0.258 -0.709
H 4.807 -1.755 -0.051
H -3.858 0.983 0.043
P 3.282 -1.096 1.703
H 4.897 -2.854 1.330
SMILES: CC[Si@](C)([C@H](C)O)n1nnc(P(C)C)n1